# Dissociation curves (computed, isolated molecules, molecules kept rigid in the shapes that they have in contact, zero with the same shapes far apart, ±0.4 kJ/mol)

## CC(=O)O and NO, H···N

distance (Å)	energy (kJ/mol)
1.34	-13.5
1.54	-59.8
1.74	-69.6
1.94	-64.6
2.14	-54.7
2.44	-39.5
2.74	-27.5
3.24	-14.9
3.74	-8.4
4.74	-3.1
5.74	-1.2
7.74	-0.3

## NC/C=C/C=O and COC=O, N···C

distance (Å)	energy (kJ/mol)
2.77	-8.0
2.97	-18.7
3.17	-21.0
3.37	-19.8
3.57	-17.3
3.87	-13.3
4.17	-10.1
4.67	-6.4
5.17	-4.2
6.17	-2.1
7.17	-1.2
9.17	-0.6